Reaction enthalpies from bond strengths (computed, gas phase, 298.15 K, bond dissociation enthalpies in kJ/mol, ±2 kJ/mol):

C#CN1CCC(C(=O)O)C1 + OO -> C#CO + O=C(O)C1CCN(O)C1; broken C-N in C#CN1CCC(C(=O)O)C1 467, O-O in OO 210; formed C-O in C#CO 512, N-O in O=C(O)C1CCN(O)C1 252; ΔH 677 - 764 = -87 kJ/mol

C#CN1CCC(C2CC2)C1 + ClCl -> Cl + C#CN1CC(C2CC2)CC1Cl; broken H-C in C#CN1CCC(C2CC2)C1 382, Cl-Cl in ClCl 242; formed H-Cl in Cl 431, C-Cl in C#CN1CC(C2CC2)CC1Cl 338; ΔH 624 - 769 = -145 kJ/mol